## Conformers, calculated (isolated molecules, atoms numbered as in the SMILES, hydrogens last, ±0.4 kJ/mol)

### C=CCC(=O)O/N=C\N(C)C

conformer: shape, relative energy (kJ/mol)
1: C1-C2-C3-C4 131°; C2-C3-C4-O5 3°; C3-C4-O6-N7 1°; C4-O6-N7-C8 -177°; N7-C8-N9-C10 167°, 0.0
2: C1-C2-C3-C4 112°; C2-C3-C4-O5 -104°; C3-C4-O6-N7 3°; C4-O6-N7-C8 176°; N7-C8-N9-C10 -166°, 1.3
3: C1-C2-C3-C4 -127°; C2-C3-C4-O5 -54°; C3-C4-O6-N7 175°; C4-O6-N7-C8 163°; N7-C8-N9-C10 -14°, 5.7

### C1CC[C@H]2[C@H](C1)C[C@@H]2C[C@H]1NCC[C@@H]2NCN[C@H]3NCC[C@]312

1: C7-C8-C9-C10 66°; C8-C9-C10-N11 62°, 0.0
2: C7-C8-C9-C10 -169°; C8-C9-C10-N11 155°, 5.6
3: C7-C8-C9-C10 -62°; C8-C9-C10-N11 67°, 8.6

### C1CC[C@H]2[C@H](C1)C[C@@H]2C[C@H]1NCC[C@@H]2NCN[C@@H]3NCC[C@@]312

1: C7-C8-C9-C10 68°; C8-C9-C10-N11 64°; C8 on C4 equatorial; C7 on C5 equatorial; C9 on C10 equatorial; N15 on C14 axial; C21 on C22 axial; C18 on C22 equatorial; C13 on C14 equatorial; N19 on C18 equatorial; C21 on C22 equatorial; C10 on C22 axial, 0.0
2: C7-C8-C9-C10 -78°; C8-C9-C10-N11 66°; C8 on C4 equatorial; C7 on C5 equatorial; C9 on C10 equatorial; N15 on C14 axial; C21 on C22 axial; C18 on C22 equatorial; C13 on C14 equatorial; N19 on C18 equatorial; C21 on C22 equatorial; C10 on C22 axial, 9.3
3: C7-C8-C9-C10 68°; C8-C9-C10-N11 65°, 19.5
4: C7-C8-C9-C10 -177°; C8-C9-C10-N11 -14°; C8 on C4 equatorial; C7 on C5 equatorial; C9 on C10 equatorial; N15 on C14 axial; C21 on C22 axial; C18 on C22 equatorial; C13 on C14 equatorial; N19 on C18 equatorial; C21 on C22 equatorial; C10 on C22 axial, 20.8
5: C7-C8-C9-C10 -39°; C8-C9-C10-N11 86°, 22.3